Conformers of CN(/C=C\Cl)CCF, computed (isolated molecules, atoms numbered as in the SMILES, hydrogens last, machine-learned potential, ±0.1 kcal/mol)

conformer: shape, energy above the lowest (kcal/mol)
1: C1-N2-C3-C4 -165°; C1-N2-C6-C7 80°; N2-C6-C7-F8 -70°, 0.00
2: C1-N2-C3-C4 -176°; C1-N2-C6-C7 96°; N2-C6-C7-F8 -66°, 0.67
3: C1-N2-C3-C4 0°; C1-N2-C6-C7 76°; N2-C6-C7-F8 -68°, 1.24
4: C1-N2-C3-C4 17°; C1-N2-C6-C7 68°; N2-C6-C7-F8 65°, 1.51

17
CN(/C=C\Cl)CCF conformer 1, 0.00 kcal/mol
C -1.8136 -0.4108 0.4604
N -0.5596 -0.4589 -0.2770
C 0.3379 -1.4132 0.1339
C 1.6487 -1.6104 -0.0852
Cl 2.7392 -0.6264 -1.0069
C -0.1099 0.8011 -0.8385
C 0.5816 1.7166 0.1468
F -0.3430 2.2078 1.0656
H -2.5517 0.1248 -0.1326
H -2.1746 -1.4249 0.6180
H -1.7186 0.0907 1.4256
H -0.1184 -2.1909 0.7340
H 2.1227 -2.4852 0.3233
H 0.5686 0.6073 -1.6649
H -0.9844 1.3142 -1.2390
H 1.0229 2.5692 -0.3688
H 1.3522 1.1890 0.7054

17
CN(/C=C\Cl)CCF conformer 2, 0.67 kcal/mol
C -0.0828 0.8235 -1.6882
N -0.2631 0.2758 -0.3550
C -1.5656 0.1679 0.0799
C -2.0531 -0.2287 1.2645
Cl -1.1067 -0.6558 2.6501
C 0.7141 -0.7360 0.0165
C 1.8712 -0.1804 0.8068
F 2.6111 0.6870 0.0080
H 0.9406 1.1711 -1.7954
H -0.2872 0.0812 -2.4691
H -0.7465 1.6731 -1.8265
H -2.3129 0.4916 -0.6360
H -3.1138 -0.2543 1.4401
H 0.2342 -1.5155 0.6034
H 1.1026 -1.2020 -0.8944
H 2.5383 -0.9808 1.1270
H 1.5193 0.3823 1.6683

17
CN(/C=C\Cl)CCF conformer 3, 1.24 kcal/mol
C -0.7383 -1.4461 0.0799
N 0.3745 -0.5138 0.0197
C 0.8231 0.1550 1.1329
C 0.4410 0.1609 2.4196
Cl -0.9173 -0.6456 3.1285
C 0.6081 0.1443 -1.2478
C -0.3510 1.2701 -1.5664
F -1.6227 0.7593 -1.7888
H -1.7010 -0.9571 0.2299
H -0.7713 -1.9864 -0.8640
H -0.5717 -2.1556 0.8838
H 1.6905 0.7743 0.9313
H 1.0230 0.7141 3.1362
H 1.6195 0.5578 -1.2459
H 0.5563 -0.6007 -2.0428
H -0.0429 1.7964 -2.4702
H -0.4197 1.9729 -0.7357

17
CN(/C=C\Cl)CCF conformer 4, 1.51 kcal/mol
C 0.3549 -0.2295 -1.5306
N 0.4729 0.3613 -0.2096
C 1.0829 -0.3207 0.8201
C 1.8997 -1.3832 0.8559
Cl 2.4750 -2.3360 -0.4726
C -0.6074 1.2496 0.1675
C -1.9453 0.5753 0.3792
F -1.8701 -0.2772 1.4704
H -0.1116 0.5014 -2.1888
H -0.2496 -1.1408 -1.5326
H 1.3347 -0.4712 -1.9257
H 0.8850 0.1113 1.7921
H 2.2902 -1.7095 1.8038
H -0.3276 1.7702 1.0834
H -0.7273 2.0027 -0.6147
H -2.7169 1.3174 0.5861
H -2.2397 -0.0212 -0.4839